Bond dissociation enthalpies (computed, gas phase, 298.15 K, from a machine-learned potential, ±0.6 kcal/mol)

**O=CC1CCN(Cc2ccccc2)C1**

bond: radicals formed | bond dissociation enthalpy (kcal/mol)
C-C: [CH]=O + [CH]1CCN(Cc2ccccc2)C1 | 81.8
C-N: O=CC1CC[N]C1 + [CH2]c1ccccc1 | 67.4
C-C: [CH2]N1CCC(C=O)C1 + [c]1ccccc1 | 96.4
C-H: O=[C]C1CCN(Cc2ccccc2)C1 + [H] | 90.0
C-H: O=C[C]1CCN(Cc2ccccc2)C1 + [H] | 87.3
C-H: O=CC1[CH]CN(Cc2ccccc2)C1 + [H] | 98.1
C-H: O=CC1C[CH]N(Cc2ccccc2)C1 + [H] | 92.2
C-H: O=CC1CCN([CH]c2ccccc2)C1 + [H] | 84.6
C-H: O=CC1CCN(Cc2[c]cccc2)C1 + [H] | 112.6
C-H: O=CC1CCN(Cc2c[c]ccc2)C1 + [H] | 112.6
C-H: O=CC1CCN(Cc2cc[c]cc2)C1 + [H] | 112.8
C-H: O=CC1[CH]N(Cc2ccccc2)CC1 + [H] | 89.9

**COC(=O)c1cc2ccc(C(F)(F)F)cc2o1**

C-O: [CH3] + [O]C(=O)c1cc2ccc(C(F)(F)F)cc2o1 | 89.6
C-O: C[O] + O=[C]c1cc2ccc(C(F)(F)F)cc2o1 | 100.4
C-C: CO[C]=O + FC(F)(F)c1ccc2c[c]oc2c1 | 112.6
C-C: COC(=O)c1cc2cc[c]cc2o1 + F[C](F)F | 110.3
C-F: COC(=O)c1cc2ccc([C](F)F)cc2o1 + [F] | 117.9
C-H: [CH2]OC(=O)c1cc2ccc(C(F)(F)F)cc2o1 + [H] | 99.4
C-H: COC(=O)c1[c]c2ccc(C(F)(F)F)cc2o1 + [H] | 121.3
C-H: COC(=O)c1cc2[c]cc(C(F)(F)F)cc2o1 + [H] | 114.3
C-H: COC(=O)c1cc2c[c]c(C(F)(F)F)cc2o1 + [H] | 114.6
C-H: COC(=O)c1cc2ccc(C(F)(F)F)[c]c2o1 + [H] | 116.9